Computed isomers of C10H17ClO (gas phase, 298.15 K, from a machine-learned potential, ±0.2 kcal/mol)

isomer,ΔH relative to the lowest isomer listed (kcal/mol)
CC(C)(C)[C@]12CC[C@H](Cl)[C@@H]1OC2,44.9
CC(C)(C)[C@]12CC[C@@H](Cl)[C@@H]1OC2,40.8
CC(C)(C)[C@]12CC[C@@H](Cl)[C@H]1OC2,2.5
CC(C)(C)[C@]12CC[C@H](Cl)[C@H]1OC2,0.0